Molecules relaxed and distorted: calculated positions (Å); atoms in the order of the SMILES, hydrogens last

CCOC(=N)C[C@H]1CO1:

Relaxed:
{"atoms": ["C", "C", "O", "C", "N", "C", "C", "C", "O", "H", "H", "H", "H", "H", "H", "H", "H", "H", "H", "H"],
 "positions": [[2.416, 2.102, -0.36], [1.143, 2.294, 0.432], [0.635, 1.043, 0.921], [-0.109, 0.321, 0.062], [-0.319, 0.698, -1.13], [-0.63, -0.916, 0.751], [-1.037, -1.99, -0.208], [-2.196, -2.843, 0.042], [-2.27, -1.776, -0.908], [2.811, 3.074, -0.658], [2.221, 1.52, -1.256], [3.168, 1.596, 0.243], [1.323, 2.879, 1.331], [0.375, 2.774, -0.17], [-0.937, 0.045, -1.6], [0.145, -1.288, 1.422], [-1.483, -0.63, 1.37], [-0.248, -2.383, -0.842], [-2.232, -3.836, -0.386], [-2.775, -2.689, 0.943]]}

2.530 eV higher:
{"atoms": ["C", "C", "O", "C", "N", "C", "C", "C", "O", "H", "H", "H", "H", "H", "H", "H", "H", "H", "H", "H"],
 "positions": [[2.406, 2.084, -0.401], [1.111, 2.368, 0.474], [0.535, 0.975, 0.887], [-0.11, 0.221, -0.012], [-0.392, 0.702, -1.107], [-0.65, -0.856, 0.669], [-0.973, -2.056, -0.278], [-2.147, -2.83, 0.082], [-2.278, -1.871, -0.778], [2.807, 3.112, -0.536], [2.192, 1.571, -1.245], [3.204, 1.667, 0.222], [1.292, 2.934, 1.385], [0.272, 2.796, -0.112], [-0.935, 0.057, -1.539], [0.174, -1.26, 1.431], [-1.272, -0.584, 1.407], [-0.111, -2.233, -0.868], [-2.249, -3.781, -0.405], [-2.761, -2.64, 0.984]]}

CN(C)COC(=O)OCCF:

2.084 eV higher:
{"atoms": ["C", "N", "C", "C", "O", "C", "O", "O", "C", "C", "F", "H", "H", "H", "H", "H", "H", "H", "H", "H", "H", "H", "H"],
 "positions": [[0.828, 1.42, -2.785], [-0.496, 1.04, -2.321], [-1.221, 2.162, -1.749], [-0.503, -0.109, -1.512], [0.223, 0.151, -0.256], [0.263, -0.879, 0.57], [-0.218, -1.968, 0.371], [0.931, -0.518, 1.67], [1.052, -1.548, 2.656], [0.066, -1.648, 3.671], [-0.388, -0.555, 4.25], [0.728, 2.198, -3.54], [1.315, 0.559, -3.239], [1.465, 1.799, -1.978], [-1.325, 2.938, -2.505], [-0.716, 2.59, -0.877], [-2.216, 1.837, -1.451], [-1.518, -0.39, -1.244], [-0.002, -0.936, -2.007], [1.278, -2.498, 2.175], [1.882, -1.237, 3.285], [-0.093, -2.541, 4.154], [-1.072, -1.826, 2.85]]}

Relaxed:
{"atoms": ["C", "N", "C", "C", "O", "C", "O", "O", "C", "C", "F", "H", "H", "H", "H", "H", "H", "H", "H", "H", "H", "H", "H"],
 "positions": [[0.828, 1.42, -2.785], [-0.496, 1.04, -2.321], [-1.221, 2.162, -1.749], [-0.503, -0.109, -1.512], [0.223, 0.151, -0.256], [0.263, -0.879, 0.57], [-0.218, -1.968, 0.371], [0.931, -0.518, 1.67], [1.052, -1.548, 2.656], [-0.196, -1.689, 3.481], [-0.388, -0.555, 4.25], [0.728, 2.198, -3.54], [1.315, 0.559, -3.239], [1.465, 1.799, -1.978], [-1.325, 2.938, -2.505], [-0.716, 2.59, -0.877], [-2.216, 1.837, -1.451], [-1.518, -0.39, -1.244], [-0.002, -0.936, -2.007], [1.278, -2.498, 2.175], [1.882, -1.237, 3.285], [-0.093, -2.541, 4.154], [-1.072, -1.826, 2.85]]}